Calculated proton affinities (gas phase, 298.15 K, machine-learned potential, ±0.02 eV)

O=C(CF)Oc1ccccc1

{"ion_formed": "[OH+]=C(CF)Oc1ccccc1", "atom": "O", "proton_affinity_ev": 8.440}
{"ion_formed": "O=C(CF)[OH+]c1ccccc1", "atom": "O", "proton_affinity_ev": 7.659}

O=C(O)C1CC(F)CO1

{"ion_formed": "OC(=[OH+])C1CC(F)CO1", "atom": "O", "proton_affinity_ev": 8.656}
{"ion_formed": "O=C(O)C1CC(F)C[OH+]1", "atom": "O", "proton_affinity_ev": 8.520}
{"ion_formed": "O=C([OH2+])C1CC(F)CO1", "atom": "O", "proton_affinity_ev": 7.813}

O=C(O)COC(=O)CCl

{"ion_formed": "O=C(O)COC(=[OH+])CCl", "atom": "O", "proton_affinity_ev": 8.410}
{"ion_formed": "O=C(CCl)OCC(O)=[OH+]", "atom": "O", "proton_affinity_ev": 8.360}
{"ion_formed": "O=C(O)C[OH+]C(=O)CCl", "atom": "O", "proton_affinity_ev": 7.729}

CC#CCC(=O)CCC#N

{"ion_formed": "CC#CCC(=[OH+])CCC#N", "atom": "O", "proton_affinity_ev": 8.528}
{"ion_formed": "CC#CCC(=O)CCC#[NH+]", "atom": "N", "proton_affinity_ev": 8.515}

CC(C)(C)CC=CC(=O)CF

{"ion_formed": "CC(C)(C)CC=CC(=[OH+])CF", "atom": "O", "proton_affinity_ev": 8.872}

CC(=O)NCOC(=O)C(N)C#N

{"ion_formed": "CC(=O)NCOC(=O)C([NH3+])C#N", "atom": "N", "proton_affinity_ev": 9.302}
{"ion_formed": "CC(=[OH+])NCOC(=O)C(N)C#N", "atom": "O", "proton_affinity_ev": 9.084}